## Computed deprotonation enthalpies (isolated molecules, 298.15 K, ±2 kJ/mol)

### O=C(O)c1cc(Cc2ccccc2)n[nH]1

| ion formed | atom | deprotonation enthalpy (kJ/mol) |
| --- | --- | --- |
| O=C([O-])c1cc(Cc2ccccc2)n[nH]1 | O | 1388 |
| O=C(O)c1cc(Cc2ccccc2)n[n-]1 | N | 1425 |

### CC1CC([N+](=O)[O-])OC1=O

| ion formed | atom | deprotonation enthalpy (kJ/mol) |
| --- | --- | --- |
| CC1C[C-]([N+](=O)[O-])OC1=O | C | 1472 |
| C[C-]1CC([N+](=O)[O-])OC1=O | C | 1481 |

### CC(C)CC(=O)c1c[nH]nn1

| ion formed | atom | deprotonation enthalpy (kJ/mol) |
| --- | --- | --- |
| CC(C)CC(=O)c1c[n-]nn1 | N | 1379 |
| CC(C)[CH-]C(=O)c1c[nH]nn1 | C | 1502 |

### N#Cc1csc(CN)n1

| ion formed | atom | deprotonation enthalpy (kJ/mol) |
| --- | --- | --- |
| N#Cc1csc(C[NH-])n1 | N | 1549 |

### OCCn1ccnn1

| ion formed | atom | deprotonation enthalpy (kJ/mol) |
| --- | --- | --- |
| [O-]CCn1ccnn1 | O | 1502 |